Conformers (computed, isolated molecules, atoms numbered as in the SMILES, hydrogens last, from a machine-learned potential, ±0.4 kJ/mol):

**COC(=O)[C@@H]1CNC[C@@H](N(C)[C@H]2CCCO2)C1**

conformer: shape | ΔE (kJ/mol)
1: C1-O2-C3-O4 -2°; O2-C3-C5-C6 -53°; C8-C9-N10-C11 74°; C9-N10-C12-C13 163°; C3 on C5 axial; N10 on C9 equatorial | 0.0
2: C1-O2-C3-O4 2°; O2-C3-C5-C6 135°; C8-C9-N10-C11 -81°; C9-N10-C12-C13 162°; C3 on C5 axial; N10 on C9 equatorial | 4.0
3: C1-O2-C3-O4 0°; O2-C3-C5-C6 -176°; C8-C9-N10-C11 81°; C9-N10-C12-C13 73°; C3 on C5 axial; N10 on C9 equatorial | 7.2
4: C1-O2-C3-O4 1°; O2-C3-C5-C6 -47°; C8-C9-N10-C11 79°; C9-N10-C12-C13 71°; C3 on C5 axial; N10 on C9 equatorial | 9.9
5: C1-O2-C3-O4 2°; O2-C3-C5-C6 138°; C8-C9-N10-C11 80°; C9-N10-C12-C13 73°; C3 on C5 axial; N10 on C9 equatorial | 10.1

**COC(=O)[C@@H]1CNC[C@H](N(C)[C@H]2CCCO2)C1**

1: C1-O2-C3-O4 0°; O2-C3-C5-C6 60°; C8-C9-N10-C11 -83°; C9-N10-C12-C13 -59°; C3 on C5 equatorial; N10 on C9 equatorial | 0.0
2: C1-O2-C3-O4 -5°; O2-C3-C5-C6 -10°; C8-C9-N10-C11 40°; C9-N10-C12-C13 163°; C3 on C5 axial; N10 on C9 axial | 1.5
3: C1-O2-C3-O4 2°; O2-C3-C5-C6 174°; C8-C9-N10-C11 32°; C9-N10-C12-C13 164°; C3 on C5 axial; N10 on C9 axial | 2.9
4: C1-O2-C3-O4 -1°; O2-C3-C5-C6 -70°; C8-C9-N10-C11 83°; C9-N10-C12-C13 -166°; C3 on C5 equatorial; N10 on C9 equatorial | 8.3
5: C1-O2-C3-O4 1°; O2-C3-C5-C6 -162°; C8-C9-N10-C11 169°; C9-N10-C12-C13 69°; C3 on C5 equatorial; N10 on C9 equatorial | 14.1

**C#CCC(=O)CCC(=O)P(C)C**

1: C2-C3-C4-O5 142°; C3-C4-C6-C7 -165°; C4-C6-C7-C8 63°; C6-C7-C8-O9 22°; C7-C8-P10-C11 58° | 0.0
2: C2-C3-C4-O5 -133°; C3-C4-C6-C7 147°; C4-C6-C7-C8 -63°; C6-C7-C8-O9 -3°; C7-C8-P10-C11 54° | 3.3
3: C2-C3-C4-O5 14°; C3-C4-C6-C7 -164°; C4-C6-C7-C8 63°; C6-C7-C8-O9 24°; C7-C8-P10-C11 162° | 4.8

**C=C[C@@H](O/C=C/C1CCC1)[N+](=O)[O-]**

1: C1-C2-C3-O4 136°; C2-C3-O4-C5 -172°; C3-O4-C5-C6 -3°; C5-C6-C7-C8 -128°; C2-C3-N11-O12 -83° | 0.0
2: C1-C2-C3-O4 0°; C2-C3-O4-C5 -170°; C3-O4-C5-C6 -4°; C5-C6-C7-C8 11°; C2-C3-N11-O12 82° | 2.7
3: C1-C2-C3-O4 135°; C2-C3-O4-C5 -172°; C3-O4-C5-C6 -4°; C5-C6-C7-C8 -133°; C2-C3-N11-O12 -83° | 4.6
4: C1-C2-C3-O4 -131°; C2-C3-O4-C5 -168°; C3-O4-C5-C6 -5°; C5-C6-C7-C8 -128°; C2-C3-N11-O12 91° | 4.8
5: C1-C2-C3-O4 139°; C2-C3-O4-C5 -172°; C3-O4-C5-C6 164°; C5-C6-C7-C8 117°; C2-C3-N11-O12 86° | 10.2